Conformers (calculated, gas phase, atoms numbered as in the SMILES, hydrogens last, ±0.4 kJ/mol):

FC(F)(F)[C@]1(Cc2nnon2)NCC[C@@H]2CCCC[C@H]21:

conformer	shape	relative energy (kJ/mol)
1	F1-C2-C5-C6 175°; C2-C5-C6-C7 -178°; C5-C6-C7-N8 -109°; hydrogen bond N12-H···N11 2.26 Å	0.0
2	F1-C2-C5-C6 178°; C2-C5-C6-C7 -73°; C5-C6-C7-N8 102°	6.5
3	F1-C2-C5-C6 -60°; C2-C5-C6-C7 -74°; C5-C6-C7-N8 -79°	17.1
4	F1-C2-C5-C6 169°; C2-C5-C6-C7 48°; C5-C6-C7-N8 -76°	19.2
5	F1-C2-C5-C6 -177°; C2-C5-C6-C7 174°; C5-C6-C7-N8 93°	20.0

O/N=C/[C@H]1C[C@@H]2[C@H](CS[C@H]2OC(F)(F)F)[C@@H]2OCS[C@H]21:

conformer	shape	relative energy (kJ/mol)
1	H21-O1-N2-C3 -178°; N2-C3-C4-C5 -15°; S9-C10-O11-C12 -89°; C10-O11-C12-F13 -66°	0.0
2	H21-O1-N2-C3 -178°; N2-C3-C4-C5 -18°; S9-C10-O11-C12 -88°; C10-O11-C12-F13 176°	0.1
3	H21-O1-N2-C3 -179°; N2-C3-C4-C5 111°; S9-C10-O11-C12 -89°; C10-O11-C12-F13 174°	2.7

O/N=C/[C@H]1C[C@@H]2[C@@H](CS[C@H]2OC(F)(F)F)[C@H]2OCS[C@H]21:

conformer	shape	relative energy (kJ/mol)
1	H21-O1-N2-C3 180°; N2-C3-C4-C5 120°; S9-C10-O11-C12 -93°; C10-O11-C12-F13 54°; C3 on C4 equatorial; C10 on C6 equatorial; C8 on C7 axial; O17 on C16 equatorial; S19 on C20 axial	0.0
2	H21-O1-N2-C3 179°; N2-C3-C4-C5 0°; S9-C10-O11-C12 -93°; C10-O11-C12-F13 54°; C3 on C4 equatorial; C10 on C6 equatorial; C8 on C7 axial; O17 on C16 equatorial; S19 on C20 axial	1.4
3	H21-O1-N2-C3 -180°; N2-C3-C4-C5 119°; S9-C10-O11-C12 -140°; C10-O11-C12-F13 -177°; C3 on C4 equatorial; C10 on C6 equatorial; C8 on C7 axial; O17 on C16 equatorial; S19 on C20 axial	1.4
4	H21-O1-N2-C3 179°; N2-C3-C4-C5 124°; S9-C10-O11-C12 -90°; C10-O11-C12-F13 -65°	2.2

O/N=C\[C@H]1C[C@H]2[C@@H](CS[C@@H]2OC(F)(F)F)[C@H]2OCS[C@H]21:

conformer	shape	relative energy (kJ/mol)
1	H21-O1-N2-C3 178°; N2-C3-C4-C5 78°; S9-C10-O11-C12 90°; C10-O11-C12-F13 66°; C3 on C4 axial; C10 on C6 equatorial; C8 on C7 equatorial; O17 on C16 axial; S19 on C20 equatorial	0.0
2	H21-O1-N2-C3 180°; N2-C3-C4-C5 123°; S9-C10-O11-C12 88°; C10-O11-C12-F13 -55°; C3 on C4 axial; C10 on C6 equatorial; C8 on C7 equatorial; O17 on C16 axial; S19 on C20 equatorial	4.7
3	H21-O1-N2-C3 -179°; N2-C3-C4-C5 158°; S9-C10-O11-C12 90°; C10-O11-C12-F13 66°	9.8
4	H21-O1-N2-C3 -178°; N2-C3-C4-C5 153°; S9-C10-O11-C12 89°; C10-O11-C12-F13 66°	11.1

CS[P@H]COc1ccccc1:

conformer	shape	relative energy (kJ/mol)
1	C1-S2-P3-C4 60°; S2-P3-C4-O5 -62°; P3-C4-O5-C6 180°; C4-O5-C6-C7 178°	0.0
2	C1-S2-P3-C4 62°; S2-P3-C4-O5 -56°; P3-C4-O5-C6 -76°; C4-O5-C6-C7 173°	0.4
3	C1-S2-P3-C4 -101°; S2-P3-C4-O5 80°; P3-C4-O5-C6 -180°; C4-O5-C6-C7 -1°	2.6
4	C1-S2-P3-C4 52°; S2-P3-C4-O5 77°; P3-C4-O5-C6 -178°; C4-O5-C6-C7 173°	7.0

CS(=O)(=O)[C@H]1S[C@H](Br)CCNC[C@@]1(C=O)B(O)O:

conformer	shape	relative energy (kJ/mol)
1	C1-S2-C5-S6 64°; C12-C13-C14-O15 102°; C12-C13-B16-O17 -25°; C13-B16-O17-H32 -177°; C13-B16-O18-H33 -2°; hydrogen bond O18-H···O4 1.80 Å	0.0
2	C1-S2-C5-S6 65°; C12-C13-C14-O15 23°; C12-C13-B16-O17 176°; C13-B16-O17-H32 179°; C13-B16-O18-H33 -178°	18.9
3	C1-S2-C5-S6 53°; C12-C13-C14-O15 -142°; C12-C13-B16-O17 8°; C13-B16-O17-H32 177°; C13-B16-O18-H33 -175°	24.4
4	C1-S2-C5-S6 53°; C12-C13-C14-O15 32°; C12-C13-B16-O17 5°; C13-B16-O17-H32 -179°; C13-B16-O18-H33 -178°	25.5
5	C1-S2-C5-S6 180°; C12-C13-C14-O15 -106°; C12-C13-B16-O17 -131°; C13-B16-O17-H32 -177°; C13-B16-O18-H33 173°	31.2